Calculated positions (Å), a relaxed molecule. Atoms in no particular order

atom  x (Å)   y (Å)   z (Å)
H1    2.540   1.223   -1.164
H2    1.132   0.718   -2.088
C3    1.977   -0.819  -0.894
H4    -1.112  0.350   -0.835
H5    -3.338  0.340   0.166
C6    -2.909  0.760   1.067
H7    0.413   2.194   -0.231
H8    -3.528  0.719   1.954
C9    0.753   -1.693  -0.712
C10   0.698   1.163   -0.022
H11   1.072   -2.710  -0.486
C12   -0.554  0.298   0.107
H13   -1.028  0.827   2.189
H14   0.344   -1.215  1.342
H15   2.600   -1.194  -1.706
H16   -1.062  -1.776  0.450
F17   2.755   -0.911  0.269
C18   -1.454  0.817   1.188
H19   1.231   1.160   0.933
C20   -0.168  -1.156  0.378
O21   -2.206  1.992   0.877
C22   1.623   0.637   -1.114
H23   0.220   -1.723  -1.667

Bonds of each atom but hydrogen, with their lengths:
C3: C9 1.515, H15 1.090, F17 1.402, C22 1.514
C6: H5 1.083, H8 1.082, C18 1.461, O21 1.431
C9: C3 1.515, H11 1.090, C20 1.525, H23 1.094
C10: H7 1.090, C12 1.527, H19 1.094, C22 1.525
C12: H4 1.096, C10 1.527, C18 1.499, C20 1.529
F17: C3 1.402
C18: C6 1.461, C12 1.499, H13 1.088, O21 1.429
C20: C9 1.525, C12 1.529, H14 1.093, H16 1.090
O21: C6 1.431, C18 1.429
C22: H1 1.089, H2 1.094, C3 1.514, C10 1.525

SMILES: F[C@H]1CC[C@@H]([C@@H]2CO2)CC1

Atoms in the order of the SMILES: F17, C3, C9, C20, C12, C18, C6, O21, C10, C22